Distorted molecules, calculated positions (Å) and forces (kJ/mol/Å, ±0.9). Atoms in the order of the SMILES, hydrogens last

## C=C[C@@](O)(CCN)OC

Energy above the relaxed shape: 665.2 kJ/mol

atom	x (Å)	y (Å)	z (Å)	Fx (kJ/mol/Å)	Fy (kJ/mol/Å)	Fz (kJ/mol/Å)
C1	2.612	1.062	0.689	-825.2	-837.1	394.4
C2	1.479	1.026	-0.007	276.1	296.5	-286.2
C3	0.209	0.139	-0.126	797.6	81.7	658.8
O4	0.524	-0.827	0.926	-139.0	20.1	-73.6
C5	-0.780	1.036	0.246	-823.4	137.6	-678.1
C6	-2.235	0.262	0.017	224.6	-283.1	155.9
N7	-2.172	-0.787	1.132	294.7	600.9	213.2
O8	0.121	-0.324	-1.287	3.5	-364.2	-661.0
C9	1.233	-1.165	-1.785	-999.5	-761.4	555.6
H10	2.448	0.318	1.780	60.0	138.7	-300.8
H11	3.339	1.562	0.974	640.9	527.8	78.7
H12	1.653	1.819	-0.816	-128.9	-97.7	30.8
H13	-0.391	-0.991	1.211	-3.9	-80.6	44.3
H14	-0.980	1.715	-0.879	114.4	-78.9	361.1
H15	-0.848	1.494	1.164	55.4	119.0	163.3
H16	-2.271	-0.464	-0.852	27.8	171.3	35.7
H17	-3.106	0.871	0.086	-43.7	63.4	-9.0
H18	-2.762	-1.465	1.033	-420.6	-483.2	-110.4
H19	-2.439	-0.354	2.049	47.2	-37.9	-110.5
H20	1.407	-2.137	-1.055	-17.7	282.3	-98.0
H21	2.006	-0.763	-1.971	970.9	585.0	-193.0
H22	0.909	-1.747	-2.587	-111.2	-0.2	-171.0

## N/C=C\[C@@H]1C[C@@H]1C1CC1

Energy above the relaxed shape: 114.0 kJ/mol

atom	x (Å)	y (Å)	z (Å)	Fx (kJ/mol/Å)	Fy (kJ/mol/Å)	Fz (kJ/mol/Å)
N1	-2.373	-0.357	0.880	2.3	-0.9	-4.8
C2	-1.493	-0.086	1.922	1.5	2.0	3.9
C3	-0.224	-0.510	1.974	-1.2	-0.6	0.3
C4	0.394	-1.312	0.888	-1.8	2.3	2.6
C5	1.836	-1.099	0.520	2.2	-9.8	1.0
C6	0.764	-0.685	-0.446	63.7	-10.5	27.5
C7	0.516	0.757	-0.717	159.0	-165.7	146.3
C8	0.958	1.343	-2.026	251.6	-52.5	-104.7
C9	-0.387	0.972	-1.782	-531.2	749.6	143.1
H10	-1.908	-0.564	0.009	-1.4	-1.2	2.4
H11	-3.092	0.334	0.754	-1.6	1.6	-0.1
H12	-1.925	0.460	2.751	0.5	-0.9	-1.0
H13	0.352	-0.297	2.864	0.5	-0.4	-0.6
H14	0.045	-2.337	0.816	-0.4	0.9	-0.9
H15	2.351	-0.302	1.040	-0.9	-0.3	-1.9
H16	2.444	-1.959	0.285	0.9	-1.6	2.9
H17	0.637	-1.325	-1.312	0.3	1.7	0.7
H18	0.588	1.400	0.150	-37.9	3.1	-10.8
H19	1.342	2.351	-2.033	-37.3	6.4	-13.1
H20	1.423	0.673	-2.733	61.8	1.0	14.7
H21	-1.114	2.022	-1.563	174.7	-285.4	-65.8
H22	-1.009	0.348	-2.276	-105.0	-238.8	-142.1

## C=C(/C=C/c1ccco1)NC(C)=O

Energy above the relaxed shape: 40.5 kJ/mol

atom	x (Å)	y (Å)	z (Å)	Fx (kJ/mol/Å)	Fy (kJ/mol/Å)	Fz (kJ/mol/Å)
C1	2.756	1.031	0.427	-61.8	34.6	-256.0
C2	1.552	0.443	0.503	-22.7	-15.9	44.9
C3	0.701	0.347	-0.660	-55.8	0.4	-146.1
C4	-0.607	-0.022	-0.683	51.6	-5.5	-134.8
C5	-1.423	-0.152	-1.913	135.1	90.8	78.0
C6	-2.738	-0.427	-2.095	99.6	19.4	-130.0
C7	-2.957	-0.313	-3.518	-41.4	-49.1	174.4
C8	-1.802	-0.002	-4.062	220.9	105.9	-14.7
O9	-0.816	0.176	-3.112	-88.1	-73.0	43.6
N10	0.990	-0.105	1.674	97.5	56.9	86.1
C11	1.476	0.054	2.961	217.5	127.4	17.0
C12	0.665	-0.676	4.020	27.8	82.2	-87.5
O13	2.485	0.764	3.230	-259.1	-176.7	-56.2
H14	3.055	1.428	-0.575	-33.6	-41.6	101.1
H15	3.397	1.181	1.219	99.9	12.2	146.1
H16	1.182	0.612	-1.625	-36.8	-19.5	76.0
H17	-1.112	-0.276	0.217	-46.2	-11.2	53.7
H18	-3.398	-0.710	-1.339	-94.6	-29.1	83.6
H19	-3.843	-0.469	-4.026	-147.1	-27.3	-81.4
H20	-1.460	0.239	-5.039	-10.7	-5.4	-51.4
H21	0.260	-0.770	1.561	-31.8	-23.5	-10.9
H22	0.241	-1.576	3.615	-34.5	-37.1	-8.4
H23	1.282	-0.906	4.855	44.3	-8.1	53.2
H24	-0.109	0.019	4.319	-29.8	-6.8	19.6

## C=C(C)/C=C\[C@@H]1C[C@@H]1C(F)(F)F

Energy above the relaxed shape: 470.1 kJ/mol

atom	x (Å)	y (Å)	z (Å)	Fx (kJ/mol/Å)	Fy (kJ/mol/Å)	Fz (kJ/mol/Å)
C1	0.984	-0.511	-1.933	-387.6	281.9	346.5
C2	0.378	-1.520	-1.346	-30.9	-53.9	137.7
C3	0.697	-2.950	-1.781	99.7	66.0	-81.3
C4	-0.625	-1.318	-0.226	25.5	-384.0	-462.3
C5	-0.817	-0.457	0.706	24.1	-210.3	-283.0
C6	0.109	0.440	0.863	1248.0	519.6	307.0
C7	0.392	1.219	2.356	-615.0	-108.2	-394.3
C8	0.139	1.913	1.106	-159.7	179.2	-283.9
C9	-1.285	2.459	0.714	451.3	540.4	28.9
F10	-1.321	3.933	1.093	0.2	-282.0	-55.4
F11	-2.170	1.925	1.428	-262.9	-121.2	9.9
F12	-1.472	2.564	-0.632	-38.4	-121.7	178.6
H13	1.572	-0.737	-2.668	336.0	-46.0	-417.0
H14	0.563	0.505	-1.696	119.6	-89.9	-46.2
H15	1.591	-3.008	-2.554	-228.0	21.4	106.4
H16	-0.196	-3.558	-1.980	29.5	38.3	-65.1
H17	1.105	-3.426	-0.942	69.2	-82.3	140.3
H18	-1.331	-2.069	-0.449	-130.0	-88.6	66.7
H19	-1.535	-0.497	1.329	-520.5	-53.0	377.8
H20	1.355	0.099	0.585	-390.8	80.7	24.6
H21	1.219	1.273	2.845	502.4	7.8	237.3
H22	-0.500	1.097	2.897	-72.4	-12.1	108.5
H23	0.928	2.558	0.655	-69.3	-82.0	18.4